Reaction energies, calculated (isolated molecules, 298.15 K, ±3 kJ/mol):

reaction,type,heat of reaction (kJ/mol)
N#CC(N)Cc1ccncc1 + O -> NC(=O)C(N)Cc1ccncc1,addition of water to the C≡N bond,-90
N#CC(N)Cc1ccncc1 + O[N+](=O)[O-] -> N#CC(N)Cc1ccncc1[N+](=O)[O-] + O,nitration of the aromatic ring with nitric acid,-109